Conformers, calculated (gas phase, atoms numbered as in the SMILES, hydrogens last, machine-learned potential, ±0.004 eV)

**O/C=C(\C1CC1)C(F)(F)F**

| conformer | shape | ΔE (eV) |
| --- | --- | --- |
| 1 | H11-O1-C2-C3 -1°; C2-C3-C4-C5 54°; C2-C3-C7-F8 8° | 0.000 |
| 2 | H11-O1-C2-C3 -179°; C2-C3-C4-C5 -114°; C2-C3-C7-F8 -7° | 0.131 |
| 3 | H11-O1-C2-C3 0°; C2-C3-C4-C5 36°; C2-C3-C7-F8 1° | 0.200 |

**OC=C(C1CC1)C1CC1**

| conformer | shape | ΔE (eV) |
| --- | --- | --- |
| 1 | H10-O1-C2-C3 -1°; C2-C3-C4-C5 28°; C2-C3-C7-C8 51° | 0.000 |
| 2 | H10-O1-C2-C3 -3°; C2-C3-C4-C5 60°; C2-C3-C7-C8 -94° | 0.016 |
| 3 | H10-O1-C2-C3 179°; C2-C3-C4-C5 31°; C2-C3-C7-C8 111° | 0.136 |
| 4 | H10-O1-C2-C3 179°; C2-C3-C4-C5 24°; C2-C3-C7-C8 -71° | 0.163 |
| 5 | H10-O1-C2-C3 -1°; C2-C3-C4-C5 144°; C2-C3-C7-C8 37° | 0.218 |

**O/C=C(/C1CC1)[C@@H]1CO1**

| conformer | shape | ΔE (eV) |
| --- | --- | --- |
| 1 | H10-O1-C2-C3 -2°; C2-C3-C4-C5 104°; C2-C3-C7-C8 71°; hydrogen bond O1-H···O9 1.84 Å | 0.000 |
| 2 | H10-O1-C2-C3 1°; C2-C3-C4-C5 -103°; C2-C3-C7-C8 68°; hydrogen bond O1-H···O9 1.83 Å | 0.009 |
| 3 | H10-O1-C2-C3 -177°; C2-C3-C4-C5 -39°; C2-C3-C7-C8 -163° | 0.195 |
| 4 | H10-O1-C2-C3 -2°; C2-C3-C4-C5 106°; C2-C3-C7-C8 -53° | 0.223 |
| 5 | H10-O1-C2-C3 179°; C2-C3-C4-C5 106°; C2-C3-C7-C8 -45° | 0.270 |

**O/C=C(/CCO)C1CC1**

| conformer | shape | ΔE (eV) |
| --- | --- | --- |
| 1 | H10-O1-C2-C3 -1°; C2-C3-C4-C5 111°; C3-C4-C5-O6 -62°; C4-C5-O6-H16 43°; C2-C3-C7-C8 55° | 0.000 |
| 2 | H10-O1-C2-C3 2°; C2-C3-C4-C5 -113°; C3-C4-C5-O6 56°; C4-C5-O6-H16 -34°; C2-C3-C7-C8 114° | 0.042 |
| 3 | H10-O1-C2-C3 -2°; C2-C3-C4-C5 116°; C3-C4-C5-O6 176°; C4-C5-O6-H16 -179°; C2-C3-C7-C8 57° | 0.068 |
| 4 | H10-O1-C2-C3 -2°; C2-C3-C4-C5 116°; C3-C4-C5-O6 179°; C4-C5-O6-H16 -62°; C2-C3-C7-C8 55° | 0.073 |
| 5 | H10-O1-C2-C3 -2°; C2-C3-C4-C5 17°; C3-C4-C5-O6 64°; C4-C5-O6-H16 -48°; C2-C3-C7-C8 53° | 0.095 |